Vibrations of C#CC[P@@](CS)[C@@]1(Cn2ccnc2C(F)F)C[C@@H](F)CCS1, C14H18F3N2PS2, computed (gas phase, harmonic)

Vibrational wavenumbers, cm⁻¹: 32, 39, 48, 66, 70, 74, 84, 100, 116, 127, 141, 143, 160, 164, 191, 198, 221, 240, 263, 282, 295, 307, 336, 349, 356, 375, 401, 406, 436, 443, 464, 504, 584, 596, 615, 638, 650, 653, 674, 696, 711, 713, 725, 741, 764, 775, 784, 807, 830, 837, 878, 886, 928, 937, 943, 948, 961, 967, 1019, 1054, 1064, 1081, 1098, 1102, 1110, 1145, 1164, 1183, 1193, 1200, 1207, 1218, 1226, 1231, 1286, 1289, 1326, 1328, 1367, 1373, 1377, 1387, 1391, 1400, 1410, 1431, 1441, 1448, 1466, 1472, 1478, 1484, 1490, 1535, 1574, 2167, 2699, 3040, 3043, 3044, 3061, 3067, 3070, 3072, 3095, 3098, 3106, 3118, 3126, 3147, 3159, 3262, 3290, 3460
Zero-point energy: 8.297 eV
Entropy at 298.15 K (vibrations below 60 cm^-1 counted as 60): 668.1 J/(mol K)
Rotational constants (GHz): 0.262, 0.217, 0.161